Vibrations (computed, gas phase, harmonic)

Fc1ccc([C@@H]2CCC=C[C@H]2C2CC2)cc1, C15H17F

Frequencies (harmonic, cm-1): 38, 52, 60, 101, 119, 150, 205, 230, 242, 269, 320, 379, 406, 423, 429, 469, 480, 544, 547, 557, 645, 680, 720, 736, 776, 801, 828, 831, 843, 850, 878, 884, 924, 936, 955, 960, 974, 990, 999, 1030, 1034, 1048, 1053, 1075, 1100, 1110, 1114, 1137, 1157, 1177, 1200, 1201, 1217, 1224, 1240, 1251, 1264, 1285, 1291, 1307, 1322, 1346, 1370, 1377, 1391, 1416, 1428, 1450, 1473, 1483, 1496, 1516, 1552, 1643, 1658, 1700, 2980, 3007, 3015, 3029, 3064, 3083, 3138, 3140, 3147, 3147, 3170, 3178, 3178, 3212, 3213, 3226, 3239
Zero-point energy: 176.6 kcal/mol
Entropy at 298.15 K (vibrations below 60 cm^-1 counted as 60): 491.6 J/(mol K)
Rotational constants (GHz): 0.900, 0.343, 0.278

C[C@@H](Oc1nn[nH]c1Oc1cccc(O)c1NN)O[C@@H](C)C(N)=O, C13H18N6O5

Frequencies (harmonic, cm-1): 10, 27, 34, 41, 65, 67, 81, 104, 107, 116, 171, 181, 196, 230, 233, 239, 250, 263, 284, 294, 308, 328, 347, 363, 379, 395, 413, 423, 479, 489, 505, 528, 541, 547, 566, 590, 611, 629, 645, 660, 678, 707, 725, 734, 745, 756, 777, 786, 809, 826, 832, 864, 894, 909, 925, 967, 984, 989, 1007, 1054, 1069, 1085, 1102, 1103, 1106, 1123, 1128, 1141, 1170, 1180, 1183, 1224, 1230, 1261, 1266, 1297, 1318, 1327, 1340, 1344, 1373, 1374, 1384, 1403, 1411, 1416, 1428, 1436, 1490, 1492, 1499, 1502, 1507, 1522, 1532, 1541, 1606, 1647, 1663, 1679, 1695, 1752, 3051, 3059, 3074, 3114, 3133, 3146, 3148, 3150, 3201, 3214, 3226, 3458, 3491, 3534, 3582, 3587, 3594, 3726
Zero-point energy: 209.5 kcal/mol
Entropy at 298.15 K (vibrations below 60 cm^-1 counted as 60): 657.0 J/(mol K)
Rotational constants (GHz): 0.436, 0.161, 0.133

C[C@@H](Oc1nn[nH]c1Oc1cccc(O)c1NN)O[C@H](C)C(N)=O, C13H18N6O5

Frequencies (harmonic, cm-1): 41, 47, 58, 60, 68, 80, 93, 114, 137, 152, 182, 193, 197, 223, 232, 234, 242, 254, 272, 302, 311, 315, 327, 337, 350, 380, 410, 444, 446, 489, 508, 544, 558, 568, 576, 580, 583, 613, 616, 642, 673, 676, 697, 711, 742, 749, 754, 783, 805, 824, 838, 857, 873, 889, 925, 972, 983, 987, 1008, 1061, 1069, 1089, 1096, 1100, 1123, 1125, 1142, 1147, 1164, 1172, 1202, 1206, 1232, 1261, 1274, 1284, 1314, 1331, 1341, 1347, 1354, 1362, 1382, 1388, 1404, 1415, 1424, 1449, 1489, 1493, 1496, 1497, 1506, 1531, 1538, 1544, 1624, 1650, 1661, 1689, 1701, 1742, 3051, 3062, 3070, 3072, 3135, 3146, 3149, 3156, 3176, 3206, 3220, 3420, 3526, 3538, 3549, 3553, 3673, 3851
Zero-point energy: 209.4 kcal/mol
Entropy at 298.15 K (vibrations below 60 cm^-1 counted as 60): 651.2 J/(mol K)
Rotational constants (GHz): 0.483, 0.158, 0.141